Isomers, calculated (isolated molecules, 298.15 K, ±0.2 kcal/mol)

C6H5N7OS:

isomer: ΔH relative to the lowest isomer listed (kcal/mol)
NC(=O)/C(=N\c1nnsn1)c1cn[nH]c1: 2.3
NC(=O)/C(=N/c1nnsn1)c1cn[nH]c1: 0.0

C13H14F3NO:

C/N=C(\CC(C)=O)Cc1ccc(C(F)(F)F)cc1: 0.7
C/N=C(/CC(C)=O)Cc1ccc(C(F)(F)F)cc1: 0.0

C8H10N2O3S:

CO/N=C(\C)c1csnc1C(=O)OC: 0.0
CO/N=C(/C)c1csnc1C(=O)OC: 0.6

C9H13NO2:

CC(=O)CCC(=O)/N=C/C1CC1: 0.0
CC(=O)CCC(=O)/N=C\C1CC1: 0.3